Conformers, calculated (isolated molecules, atoms numbered as in the SMILES, hydrogens last, ±0.4 kJ/mol)

CC(=O)Nc1cc2cccc(CN)c2[nH]1

conformer: shape, relative energy (kJ/mol)
1: C1-C2-N4-C5 179°; C2-N4-C5-C6 176°; C10-C11-C12-N13 -138°; C11-C12-N13-H26 -177°; hydrogen bond N15-H···O3 2.10 Å, 0.00
2: C1-C2-N4-C5 -179°; C2-N4-C5-C6 -179°; C10-C11-C12-N13 -102°; C11-C12-N13-H26 56°; hydrogen bond N15-H···O3 2.00 Å, 7.84
3: C1-C2-N4-C5 179°; C2-N4-C5-C6 -179°; C10-C11-C12-N13 14°; C11-C12-N13-H26 66°; hydrogen bond N15-H···O3 2.01 Å, 10.15
4: C1-C2-N4-C5 -5°; C2-N4-C5-C6 -105°; C10-C11-C12-N13 -138°; C11-C12-N13-H26 64°; hydrogen bond N15-H···N13 2.28 Å, 12.94
5: C1-C2-N4-C5 -1°; C2-N4-C5-C6 -81°; C10-C11-C12-N13 139°; C11-C12-N13-H26 -65°; hydrogen bond N15-H···N13 2.28 Å, 13.20

CC(=O)Nc1cc2cccc(CO)c2[nH]1

1: C1-C2-N4-C5 179°; C2-N4-C5-C6 178°; C10-C11-C12-O13 -140°; C11-C12-O13-H26 -173°; hydrogen bond N15-H···O3 2.07 Å, 0.00
2: C1-C2-N4-C5 -180°; C2-N4-C5-C6 180°; C10-C11-C12-O13 -1°; C11-C12-O13-H26 179°; hydrogen bond N15-H···O3 2.00 Å, 6.95
3: C1-C2-N4-C5 7°; C2-N4-C5-C6 101°; C10-C11-C12-O13 136°; C11-C12-O13-H26 -61°, 10.74
4: C1-C2-N4-C5 -3°; C2-N4-C5-C6 -78°; C10-C11-C12-O13 136°; C11-C12-O13-H26 -61°, 11.07

CC(=O)Nc1cc2cccc(Cl)c2[nH]1

1: C1-C2-N4-C5 179°; C2-N4-C5-C6 180°; hydrogen bond N14-H···O3 2.03 Å, 0.00
2: C1-C2-N4-C5 178°; C2-N4-C5-C6 1°, 19.92
3: C1-C2-N4-C5 0°; C2-N4-C5-C6 0°, 26.48
4: C1-C2-N4-C5 1°; C2-N4-C5-C6 179°, 29.41

CC(=O)Nc1cc2cccc(F)c2[nH]1

1: C1-C2-N4-C5 179°; C2-N4-C5-C6 180°; hydrogen bond N14-H···O3 2.02 Å, 0.00
2: C1-C2-N4-C5 178°; C2-N4-C5-C6 1°, 21.30
3: C1-C2-N4-C5 1°; C2-N4-C5-C6 -1°, 27.52
4: C1-C2-N4-C5 0°; C2-N4-C5-C6 179°, 30.79